Bonds broken and formed (computed, gas phase, 298.15 K, bond dissociation enthalpies in kJ/mol, from a machine-learned potential, ±3 kJ/mol)

COCC(=O)OC(c1ncno1)C(C)C + S (hydrogen sulfide) -> COCC(=O)S + CC(C)C(O)c1ncno1: ΔH 31.8 kJ/mol
  broken: C-O in COCC(=O)OC(c1ncno1)C(C)C 418.1, S-H in S (hydrogen sulfide) 380.5
  formed: C-S in COCC(=O)S 312.1, O-H in CC(C)C(O)c1ncno1 454.7